**Conformers (calculated, gas phase, atoms numbered as in the SMILES, hydrogens last, ±0.4 kJ/mol)**

C=CC(C=C)S/C=C/F

conformer	shape	ΔE (kJ/mol)
1	C1-C2-C3-C4 -127°; C2-C3-C4-C5 130°; C2-C3-S6-C7 179°; C3-S6-C7-C8 120°	0.0
2	C1-C2-C3-C4 127°; C2-C3-C4-C5 -7°; C2-C3-S6-C7 65°; C3-S6-C7-C8 121°	0.1
3	C1-C2-C3-C4 117°; C2-C3-C4-C5 0°; C2-C3-S6-C7 -69°; C3-S6-C7-C8 121°	0.8
4	C1-C2-C3-C4 134°; C2-C3-C4-C5 -19°; C2-C3-S6-C7 70°; C3-S6-C7-C8 119°	4.1
5	C1-C2-C3-C4 -17°; C2-C3-C4-C5 110°; C2-C3-S6-C7 160°; C3-S6-C7-C8 124°	6.3

C=CC(C=C)S/C=C\F

conformer	shape	ΔE (kJ/mol)
1	C1-C2-C3-C4 -7°; C2-C3-C4-C5 124°; C2-C3-S6-C7 -170°; C3-S6-C7-C8 158°	0.0
2	C1-C2-C3-C4 -128°; C2-C3-C4-C5 127°; C2-C3-S6-C7 178°; C3-S6-C7-C8 159°	0.3
3	C1-C2-C3-C4 127°; C2-C3-C4-C5 -16°; C2-C3-S6-C7 70°; C3-S6-C7-C8 -165°	1.1
4	C1-C2-C3-C4 -1°; C2-C3-C4-C5 115°; C2-C3-S6-C7 60°; C3-S6-C7-C8 156°	1.4
5	C1-C2-C3-C4 -8°; C2-C3-C4-C5 127°; C2-C3-S6-C7 -174°; C3-S6-C7-C8 40°	2.3

C=CC(C=C)S/C=C\OC

conformer	shape	ΔE (kJ/mol)
1	C1-C2-C3-C4 -131°; C2-C3-C4-C5 130°; C2-C3-S6-C7 174°; C3-S6-C7-C8 50°; C7-C8-O9-C10 177°	0.0
2	C1-C2-C3-C4 -129°; C2-C3-C4-C5 9°; C2-C3-S6-C7 -62°; C3-S6-C7-C8 -49°; C7-C8-O9-C10 -171°	0.7
3	C1-C2-C3-C4 0°; C2-C3-C4-C5 115°; C2-C3-S6-C7 60°; C3-S6-C7-C8 154°; C7-C8-O9-C10 -164°	2.1
4	C1-C2-C3-C4 115°; C2-C3-C4-C5 -2°; C2-C3-S6-C7 -69°; C3-S6-C7-C8 160°; C7-C8-O9-C10 -169°	2.3

C=CC(C=C)S/C=C\OC(C)=O

conformer	shape	ΔE (kJ/mol)
1	C1-C2-C3-C4 7°; C2-C3-C4-C5 -123°; C2-C3-S6-C7 170°; C3-S6-C7-C8 -168°; C7-C8-O9-C10 179°	0.0
2	C1-C2-C3-C4 127°; C2-C3-C4-C5 -16°; C2-C3-S6-C7 70°; C3-S6-C7-C8 -166°; C7-C8-O9-C10 177°	1.1
3	C1-C2-C3-C4 -128°; C2-C3-C4-C5 15°; C2-C3-S6-C7 -71°; C3-S6-C7-C8 171°; C7-C8-O9-C10 179°	1.2
4	C1-C2-C3-C4 116°; C2-C3-C4-C5 -2°; C2-C3-S6-C7 -69°; C3-S6-C7-C8 158°; C7-C8-O9-C10 -175°	1.3
5	C1-C2-C3-C4 3°; C2-C3-C4-C5 -115°; C2-C3-S6-C7 -59°; C3-S6-C7-C8 -166°; C7-C8-O9-C10 179°	1.4

C=CC(C=C)S/C=C/[Si](C)(C)C

conformer	shape	ΔE (kJ/mol)
1	C1-C2-C3-C4 124°; C2-C3-C4-C5 -6°; C2-C3-S6-C7 66°; C3-S6-C7-C8 167°; C7-C8-Si9-C10 122°	0.0
2	C1-C2-C3-C4 123°; C2-C3-C4-C5 -8°; C2-C3-S6-C7 65°; C3-S6-C7-C8 -170°; C7-C8-Si9-C10 2°	0.4
3	C1-C2-C3-C4 -127°; C2-C3-C4-C5 126°; C2-C3-S6-C7 177°; C3-S6-C7-C8 -174°; C7-C8-Si9-C10 2°	0.9
4	C1-C2-C3-C4 2°; C2-C3-C4-C5 -116°; C2-C3-S6-C7 -60°; C3-S6-C7-C8 -157°; C7-C8-Si9-C10 121°	1.3

C=CC(C=C)S/C=C/c1ccc(C)cc1

conformer	shape	ΔE (kJ/mol)
1	C1-C2-C3-C4 -5°; C2-C3-C4-C5 125°; C2-C3-S6-C7 -168°; C3-S6-C7-C8 146°; C7-C8-C9-C10 -14°	0.0
2	C1-C2-C3-C4 -128°; C2-C3-C4-C5 124°; C2-C3-S6-C7 -60°; C3-S6-C7-C8 -142°; C7-C8-C9-C10 -166°	0.1
3	C1-C2-C3-C4 114°; C2-C3-C4-C5 0°; C2-C3-S6-C7 -67°; C3-S6-C7-C8 147°; C7-C8-C9-C10 171°	0.8
4	C1-C2-C3-C4 -125°; C2-C3-C4-C5 8°; C2-C3-S6-C7 -66°; C3-S6-C7-C8 145°; C7-C8-C9-C10 164°	1.5
5	C1-C2-C3-C4 -17°; C2-C3-C4-C5 129°; C2-C3-S6-C7 -61°; C3-S6-C7-C8 -156°; C7-C8-C9-C10 -178°	1.7